Relaxed molecules: computed positions (Å); atoms in the order of the SMILES, hydrogens last

# N#C[C@@H]1CC[C@H](C2CC2)CC1

atom x y z
N1 -4.202 1.516 -0.757
C2 -3.156 1.062 -0.956
C3 -1.827 0.490 -1.179
C4 -1.647 -0.798 -0.367
C5 -0.262 -1.388 -0.613
C6 0.858 -0.395 -0.294
C7 0.987 -0.144 1.190
C8 1.752 -1.128 2.025
C9 2.330 0.234 1.744
C10 0.648 0.905 -1.078
C11 -0.732 1.509 -0.842
H12 -1.758 0.243 -2.243
H13 -1.784 -0.569 0.690
H14 -2.422 -1.516 -0.639
H15 -0.188 -1.683 -1.664
H16 -0.134 -2.291 -0.016
H17 1.805 -0.837 -0.621
H18 0.136 0.317 1.674
H19 2.194 -1.971 1.514
H20 1.406 -1.334 3.027
H21 2.373 0.944 2.556
H22 3.153 0.291 1.047
H23 0.765 0.699 -2.146
H24 1.417 1.627 -0.804
H25 -0.847 1.812 0.201
H26 -0.864 2.405 -1.448

# CCCC(=O)C[Si](C)(C)C

atom x y z
C1 -3.048 -0.857 -0.044
C2 -2.521 -1.231 -1.423
C3 -1.003 -1.228 -1.484
C4 -0.388 0.157 -1.435
O5 -1.058 1.159 -1.593
C6 1.084 0.230 -1.171
Si7 1.439 0.634 0.647
C8 0.796 2.342 1.015
C9 0.597 -0.621 1.745
C10 3.287 0.555 0.895
H11 -2.703 0.135 0.246
H12 -4.137 -0.847 -0.028
H13 -2.711 -1.572 0.708
H14 -2.885 -2.222 -1.699
H15 -2.901 -0.527 -2.164
H16 -0.570 -1.827 -0.677
H17 -0.646 -1.682 -2.413
H18 1.514 1.038 -1.764
H19 1.579 -0.709 -1.427
H20 1.302 3.090 0.403
H21 -0.271 2.409 0.799
H22 0.954 2.599 2.063
H23 0.932 -1.636 1.528
H24 0.821 -0.415 2.794
H25 -0.487 -0.591 1.630
H26 3.804 1.257 0.241
H27 3.671 -0.445 0.686
H28 3.550 0.804 1.924